## Effects of one substituent, computed (gas phase, 298.15 K, from a machine-learned potential, ±2 kJ/mol)

### Bond dissociation enthalpy

substituent: molecule, product, bond dissociation enthalpy (kJ/mol)
dimethylamino: CN(C)c1cccc(C(=O)CC(F)(F)F)c1, CN(C)c1cccc(C(=O)[CH]C(F)(F)F)c1 + [H], 411
acetamido: CC(=O)Nc1cccc(C(=O)CC(F)(F)F)c1, CC(=O)Nc1cccc(C(=O)[CH]C(F)(F)F)c1 + [H], 411
methylthio: CSc1cccc(C(=O)CC(F)(F)F)c1, CSc1cccc(C(=O)[CH]C(F)(F)F)c1 + [H], 411
tert-butyl: CC(C)(C)c1cccc(C(=O)CC(F)(F)F)c1, CC(C)(C)c1cccc(C(=O)[CH]C(F)(F)F)c1 + [H], 412
cyclopropyl: O=C(CC(F)(F)F)c1cccc(C2CC2)c1, O=C([CH]C(F)(F)F)c1cccc(C2CC2)c1 + [H], 412
acetyl: CC(=O)c1cccc(C(=O)CC(F)(F)F)c1, CC(=O)c1cccc(C(=O)[CH]C(F)(F)F)c1 + [H], 412
methyl: Cc1cccc(C(=O)CC(F)(F)F)c1, Cc1cccc(C(=O)[CH]C(F)(F)F)c1 + [H], 412
hydroxy: O=C(CC(F)(F)F)c1cccc(O)c1, O=C([CH]C(F)(F)F)c1cccc(O)c1 + [H], 412
methoxy: COc1cccc(C(=O)CC(F)(F)F)c1, COc1cccc(C(=O)[CH]C(F)(F)F)c1 + [H], 412
methoxycarbonyl: COC(=O)c1cccc(C(=O)CC(F)(F)F)c1, COC(=O)c1cccc(C(=O)[CH]C(F)(F)F)c1 + [H], 412
ethynyl: C#Cc1cccc(C(=O)CC(F)(F)F)c1, C#Cc1cccc(C(=O)[CH]C(F)(F)F)c1 + [H], 412
bromo: O=C(CC(F)(F)F)c1cccc(Br)c1, O=C([CH]C(F)(F)F)c1cccc(Br)c1 + [H], 412

### Deprotonation enthalpy

substituent: molecule, product, deprotonation enthalpy (kJ/mol)
carboxy: CSC(NC(=O)c1ccccc1)C(=O)O, CSC([N-]C(=O)c1ccccc1)C(=O)O, 1382
chloro: CSC(Cl)NC(=O)c1ccccc1, CSC(Cl)[N-]C(=O)c1ccccc1, 1411
hydroxy: CSC(O)NC(=O)c1ccccc1, CSC(O)[N-]C(=O)c1ccccc1, 1416
hydroxymethyl: CSC(CO)NC(=O)c1ccccc1, CSC(CO)[N-]C(=O)c1ccccc1, 1421
carbamoyl: CSC(NC(=O)c1ccccc1)C(N)=O, CSC([N-]C(=O)c1ccccc1)C(N)=O, 1421
fluoro: CSC(F)NC(=O)c1ccccc1, CSC(F)[N-]C(=O)c1ccccc1, 1422
acetoxy: CSC(NC(=O)c1ccccc1)OC(C)=O, CSC([N-]C(=O)c1ccccc1)OC(C)=O, 1422
phenyl: CSC(NC(=O)c1ccccc1)c1ccccc1, CSC([N-]C(=O)c1ccccc1)c1ccccc1, 1430
aminomethyl: CSC(CN)NC(=O)c1ccccc1, CSC(CN)[N-]C(=O)c1ccccc1, 1438
isopropyl: CSC(NC(=O)c1ccccc1)C(C)C, CSC([N-]C(=O)c1ccccc1)C(C)C, 1445
ethyl: CCC(NC(=O)c1ccccc1)SC, CCC([N-]C(=O)c1ccccc1)SC, 1446
H: CSCNC(=O)c1ccccc1, CSC[N-]C(=O)c1ccccc1, 1452

### Proton affinity

substituent: molecule, product, proton affinity (kJ/mol)
nitro: CN(C)c1cc([N+](=O)[O-])n[nH]1, CN(C)c1cc([N+](=O)[O-])[nH+][nH]1, 895
cyano: CN(C)c1cc(C#N)n[nH]1, CN(C)c1cc(C#N)[nH+][nH]1, 897
trifluoromethyl: CN(C)c1cc(C(F)(F)F)n[nH]1, CN(C)c1cc(C(F)(F)F)[nH+][nH]1, 913
fluoro: CN(C)c1cc(F)n[nH]1, CN(C)c1cc(F)[nH+][nH]1, 928
carboxy: CN(C)c1cc(C(=O)O)n[nH]1, CN(C)c1cc(C(=O)O)[nH+][nH]1, 933
vinyl: C=Cc1cc(N(C)C)[nH]n1, C=Cc1cc(N(C)C)[nH][nH+]1, 964
methylthio: CSc1cc(N(C)C)[nH]n1, CSc1cc(N(C)C)[nH][nH+]1, 968
hydroxymethyl: CN(C)c1cc(CO)n[nH]1, CN(C)c1cc(CO)[nH+][nH]1, 972
methoxy: COc1cc(N(C)C)[nH]n1, COc1cc(N(C)C)[nH][nH+]1, 974
phenyl: CN(C)c1cc(-c2ccccc2)n[nH]1, CN(C)c1cc(-c2ccccc2)[nH+][nH]1, 976
tert-butyl: CN(C)c1cc(C(C)(C)C)n[nH]1, CN(C)c1cc(C(C)(C)C)[nH+][nH]1, 980
acetamido: CC(=O)Nc1cc(N(C)C)[nH]n1, CC(=O)Nc1cc(N(C)C)[nH][nH+]1, 984